## Bonds broken and formed (calculated, gas phase, 298.15 K, bond dissociation enthalpies in kJ/mol, from a machine-learned potential, ±2 kJ/mol)

C=CC=CCOO + F (hydrogen fluoride) -> OOCC=CF + C=C (ethylene)
Broken: C-C in C=CC=CCOO 488.2, F-H in F (hydrogen fluoride) 570.3
Formed: C-F in OOCC=CF 520.3, C-H in C=C (ethylene) 462.1
ΔH = 1058.5 - 982.4 = 76.1 kJ/mol

C=CCC=CCOO + OO (hydrogen peroxide) -> C=CCO (allyl alcohol) + OC=CCOO
Broken: C-C in C=CCC=CCOO 364.6, O-O in OO (hydrogen peroxide) 209.5
Formed: C-O in C=CCO (allyl alcohol) 331.2, C-O in OC=CCOO 469.2
ΔH = 574.1 - 800.4 = -226.3 kJ/mol

CC(C)(C)C=CCOO + OO (hydrogen peroxide) -> CC(C)(C)O (tert-butanol) + OC=CCOO
Broken: C-C in CC(C)(C)C=CCOO 413.9, O-O in OO (hydrogen peroxide) 209.5
Formed: C-O in CC(C)(C)O (tert-butanol) 402.1, C-O in OC=CCOO 469.2
ΔH = 623.4 - 871.3 = -247.9 kJ/mol

CCC=CCOO + BrBr (bromine) -> CCBr (bromoethane) + OOCC=CBr
Broken: C-C in CCC=CCOO 423.4, Br-Br in BrBr (bromine) 192.5
Formed: C-Br in CCBr (bromoethane) 296.5, C-Br in OOCC=CBr 337.0
ΔH = 615.9 - 633.5 = -17.6 kJ/mol